Conformers, calculated (gas phase, atoms numbered as in the SMILES, hydrogens last, from a machine-learned potential, ±0.1 kcal/mol):

CC#CC(=O)CCC(=O)c1ccc(Cl)cc1:

conformer: shape, relative energy (kcal/mol)
- 1: C3-C4-C6-C7 -172°; C4-C6-C7-C8 70°; C6-C7-C8-O9 8°; C7-C8-C10-C11 178°, 0.00
- 2: C3-C4-C6-C7 170°; C4-C6-C7-C8 -70°; C6-C7-C8-O9 -8°; C7-C8-C10-C11 -178°, 0.00
- 3: C3-C4-C6-C7 171°; C4-C6-C7-C8 -71°; C6-C7-C8-O9 -9°; C7-C8-C10-C11 180°, 0.01
- 4: C3-C4-C6-C7 -180°; C4-C6-C7-C8 180°; C6-C7-C8-O9 -1°; C7-C8-C10-C11 1°, 0.31

CC#CC(=O)CCC(=O)c1ccc(N)cc1:

- 1: C3-C4-C6-C7 -165°; C4-C6-C7-C8 70°; C6-C7-C8-O9 4°; C7-C8-C10-C11 0°; C12-C13-N14-H26 25°, 0.00
- 2: C3-C4-C6-C7 -173°; C4-C6-C7-C8 70°; C6-C7-C8-O9 11°; C7-C8-C10-C11 178°; C12-C13-N14-H26 158°, 0.11
- 3: C3-C4-C6-C7 -180°; C4-C6-C7-C8 180°; C6-C7-C8-O9 0°; C7-C8-C10-C11 180°; C12-C13-N14-H26 24°, 0.16
- 4: C3-C4-C6-C7 -180°; C4-C6-C7-C8 69°; C6-C7-C8-O9 41°; C7-C8-C10-C11 -160°; C12-C13-N14-H26 -158°, 0.92
- 5: C3-C4-C6-C7 -16°; C4-C6-C7-C8 -63°; C6-C7-C8-O9 -11°; C7-C8-C10-C11 -176°; C12-C13-N14-H26 -24°, 1.38

CC#CC(=O)CCC=O:

- 1: C3-C4-C6-C7 172°; C4-C6-C7-C8 -71°; C6-C7-C8-O9 -9°, 0.00
- 2: C3-C4-C6-C7 -180°; C4-C6-C7-C8 -180°; C6-C7-C8-O9 0°, 0.40
- 3: C3-C4-C6-C7 179°; C4-C6-C7-C8 177°; C6-C7-C8-O9 -2°, 0.41

CC(=O)C(=O)CCC(=O)C#N:

- 1: C1-C2-C4-O5 -7°; C2-C4-C6-C7 -174°; C4-C6-C7-C8 67°; C6-C7-C8-O9 9°, 0.00
- 2: C1-C2-C4-O5 -4°; C2-C4-C6-C7 174°; C4-C6-C7-C8 57°; C6-C7-C8-O9 -153°, 1.28
- 3: C1-C2-C4-O5 2°; C2-C4-C6-C7 179°; C4-C6-C7-C8 -180°; C6-C7-C8-O9 -1°, 1.37

CC(=O)C(=O)CCC(=O)C(F)F:

- 1: C1-C2-C4-O5 -10°; C2-C4-C6-C7 -168°; C4-C6-C7-C8 67°; C6-C7-C8-O9 1°; C7-C8-C10-F11 50°, 0.00
- 2: C1-C2-C4-O5 -6°; C2-C4-C6-C7 180°; C4-C6-C7-C8 64°; C6-C7-C8-O9 28°; C7-C8-C10-F11 -161°, 0.88
- 3: C1-C2-C4-O5 -7°; C2-C4-C6-C7 -176°; C4-C6-C7-C8 65°; C6-C7-C8-O9 18°; C7-C8-C10-F11 -37°, 0.89
- 4: C1-C2-C4-O5 0°; C2-C4-C6-C7 -180°; C4-C6-C7-C8 -180°; C6-C7-C8-O9 0°; C7-C8-C10-F11 58°, 1.32
- 5: C1-C2-C4-O5 0°; C2-C4-C6-C7 179°; C4-C6-C7-C8 176°; C6-C7-C8-O9 -78°; C7-C8-C10-F11 -53°, 2.43

CC(=O)C(=O)CCC(=O)C(N)=O:

- 1: C1-C2-C4-O5 -5°; C2-C4-C6-C7 -170°; C4-C6-C7-C8 67°; C6-C7-C8-O9 5°; C7-C8-C10-N11 179°, 0.00
- 2: C1-C2-C4-O5 -13°; C2-C4-C6-C7 -69°; C4-C6-C7-C8 -66°; C6-C7-C8-O9 -98°; C7-C8-C10-N11 -179°, 0.52
- 3: C1-C2-C4-O5 25°; C2-C4-C6-C7 41°; C4-C6-C7-C8 45°; C6-C7-C8-O9 -18°; C7-C8-C10-N11 175°, 1.35